Relaxed molecules: computed positions (Å); atoms in the order of the SMILES, hydrogens last

**N#Cc1ccc(CSCOc2ccccc2)cc1**

atom x y z
N1 1.555 2.181 -4.084
C2 1.139 2.101 -3.005
C3 0.633 1.985 -1.669
C4 1.463 2.268 -0.584
C5 0.980 2.111 0.707
C6 -0.324 1.678 0.934
C7 -0.831 1.512 2.343
S8 -1.659 -0.067 2.660
C9 -0.212 -1.145 2.799
O10 0.690 -1.096 1.725
C11 0.302 -1.568 0.499
C12 -0.891 -2.238 0.250
C13 -1.173 -2.659 -1.048
C14 -0.284 -2.418 -2.086
C15 0.913 -1.755 -1.820
C16 1.208 -1.333 -0.534
C17 -1.148 1.407 -0.160
C18 -0.678 1.557 -1.454
H19 2.479 2.594 -0.756
H20 1.631 2.311 1.548
H21 -0.020 1.639 3.059
H22 -1.588 2.264 2.564
H23 0.373 -0.844 3.664
H24 -0.605 -2.150 2.963
H25 -1.607 -2.419 1.035
H26 -2.103 -3.174 -1.241
H27 -0.516 -2.742 -3.090
H28 1.614 -1.559 -2.619
H29 2.126 -0.810 -0.309
H30 -2.153 1.044 0.007
H31 -1.311 1.328 -2.299

Angles: N1–C2–C3 179°, C2–C3–C4 120°, C2–C3–C18 120°, C4–C3–C18 120°, C3–C4–C5 120°, C4–C5–C6 121°, C5–C6–C7 120°, C5–C6–C17 119°, C7–C6–C17 121°, C6–C7–S8 114°, C7–S8–C9 100°, S8–C9–O10 116°, C9–O10–C11 119°, O10–C11–C12 125°, O10–C11–C16 115°, C12–C11–C16 120°, C11–C12–C13 119°, C12–C13–C14 121°, C13–C14–C15 119°, C14–C15–C16 120°, C11–C16–C15 120°, C6–C17–C18 121°, C3–C18–C17 120°

**O=[N+]([O-])c1ccc([C@H]2N[C@H]2CCl)cc1**

atom x y z
O1 3.527 -2.936 -0.750
N2 2.530 -3.009 -0.048
O3 2.323 -3.882 0.781
C4 1.504 -1.971 -0.212
C5 0.361 -2.031 0.567
C6 -0.608 -1.049 0.402
C7 -0.427 -0.028 -0.528
C8 -1.452 1.032 -0.724
N9 -2.536 1.112 0.262
C10 -1.561 2.203 0.183
C11 -0.669 2.343 1.374
Cl12 0.833 3.187 0.900
C13 0.738 0.006 -1.297
C14 1.714 -0.967 -1.146
H15 0.242 -2.835 1.276
H16 -1.514 -1.066 0.990
H17 -1.707 1.226 -1.758
H18 -3.404 1.376 -0.186
H19 -1.875 3.136 -0.269
H20 -1.136 2.936 2.155
H21 -0.390 1.372 1.769
H22 0.882 0.803 -2.014
H23 2.621 -0.959 -1.729

Angles: O1–N2–O3 125°, O1–N2–C4 118°, O3–N2–C4 118°, N2–C4–C5 119°, N2–C4–C14 119°, C5–C4–C14 122°, C4–C5–C6 119°, C5–C6–C7 120°, C6–C7–C8 121°, C6–C7–C13 120°, C8–C7–C13 119°, C7–C8–N9 117°, C7–C8–C10 122°, N9–C8–C10 60°, C8–N9–C10 61°, C8–C10–N9 60°, C8–C10–C11 121°, N9–C10–C11 115°, C10–C11–Cl12 110°, C7–C13–C14 121°, C4–C14–C13 118°

**CC(C)(C)CSCS**

atom x y z
C1 -0.054 -0.351 1.497
C2 0.307 -0.892 0.117
C3 1.762 -1.359 0.124
C4 -0.602 -2.067 -0.226
C5 0.191 0.198 -0.956
S6 -1.430 0.977 -1.155
C7 -1.276 2.432 -0.104
S8 0.015 3.619 -0.559
H9 -1.099 -0.045 1.534
H10 0.574 0.502 1.763
H11 0.094 -1.124 2.252
H12 2.055 -1.737 -0.857
H13 1.902 -2.161 0.849
H14 2.435 -0.542 0.388
H15 -1.646 -1.755 -0.260
H16 -0.505 -2.853 0.524
H17 -0.339 -2.491 -1.197
H18 0.908 1.003 -0.779
H19 0.426 -0.233 -1.931
H20 -1.062 2.155 0.925
H21 -2.251 2.912 -0.133
H22 -0.407 3.810 -1.814

Angles: C1–C2–C3 109°, C1–C2–C4 110°, C1–C2–C5 111°, C3–C2–C4 109°, C3–C2–C5 107°, C4–C2–C5 110°, C2–C5–S6 117°, C5–S6–C7 102°, S6–C7–S8 116°

**COC[C@H](F)COC(F)(F)F**

atom x y z
C1 2.225 1.736 -0.520
O2 1.157 0.897 -0.902
C3 -0.068 1.349 -0.381
C4 -1.129 0.381 -0.855
F5 -2.355 0.843 -0.403
C6 -0.917 -1.030 -0.381
O7 -0.773 -0.997 1.045
C8 -0.631 -2.193 1.624
F9 -0.504 -2.014 2.925
F10 0.447 -2.851 1.183
F11 -1.680 -2.996 1.411
H12 2.332 1.764 0.567
H13 3.129 1.331 -0.962
H14 2.070 2.756 -0.885
H15 -0.309 2.351 -0.750
H16 -0.051 1.373 0.712
H17 -1.157 0.368 -1.946
H18 -0.010 -1.427 -0.833
H19 -1.778 -1.641 -0.648

Angles: C1–O2–C3 112°, O2–C3–C4 107°, C3–C4–F5 108°, C3–C4–C6 114°, F5–C4–C6 110°, C4–C6–O7 108°, C6–O7–C8 115°, O7–C8–F9 108°, O7–C8–F10 113°, O7–C8–F11 113°, F9–C8–F10 108°, F9–C8–F11 108°, F10–C8–F11 107°

**O=C(CCCO)C(=O)Cc1ccccc1**

atom x y z
O1 -2.362 0.953 0.775
C2 -2.112 0.319 -0.225
C3 -2.816 -0.961 -0.597
C4 -2.199 -2.190 0.080
C5 -0.737 -2.377 -0.260
O6 -0.043 -1.294 0.346
C7 -1.062 0.857 -1.214
O8 -0.917 0.328 -2.293
C9 -0.251 2.055 -0.769
C10 0.981 1.584 -0.035
C11 2.075 1.096 -0.752
C12 3.190 0.601 -0.085
C13 3.224 0.594 1.307
C14 2.139 1.082 2.025
C15 1.021 1.572 1.356
H16 -3.851 -0.855 -0.279
H17 -2.783 -1.084 -1.679
H18 -2.291 -2.095 1.163
H19 -2.757 -3.075 -0.224
H20 -0.376 -3.331 0.133
H21 -0.594 -2.367 -1.345
H22 0.852 -1.238 -0.001
H23 -0.856 2.682 -0.120
H24 0.028 2.602 -1.667
H25 2.044 1.097 -1.834
H26 4.034 0.230 -0.651
H27 4.093 0.213 1.825
H28 2.158 1.077 3.105
H29 0.164 1.926 1.914

Angles: O1–C2–C3 124°, O1–C2–C7 119°, C3–C2–C7 117°, C2–C3–C4 113°, C3–C4–C5 113°, C4–C5–O6 106°, C2–C7–O8 120°, C2–C7–C9 117°, O8–C7–C9 123°, C7–C9–C10 109°, C9–C10–C11 120°, C9–C10–C15 121°, C11–C10–C15 119°, C10–C11–C12 120°, C11–C12–C13 120°, C12–C13–C14 120°, C13–C14–C15 120°, C10–C15–C14 120°

**N=C(CC1CC1)c1ccc(C(F)(F)F)cc1**

atom x y z
N1 -0.405 -1.187 -1.896
C2 0.066 -0.765 -0.787
C3 1.427 -1.138 -0.237
C4 2.170 -2.149 -1.063
C5 3.672 -2.129 -1.055
C6 2.923 -1.690 -2.282
C7 -0.771 0.170 0.017
C8 -2.056 0.495 -0.426
C9 -2.852 1.374 0.293
C10 -2.366 1.943 1.465
C11 -3.204 2.893 2.269
F12 -2.538 4.023 2.545
F13 -3.559 2.362 3.447
F14 -4.328 3.239 1.638
C15 -1.092 1.628 1.921
C16 -0.301 0.744 1.201
H17 0.269 -1.801 -2.349
H18 1.304 -1.507 0.784
H19 2.028 -0.227 -0.158
H20 1.711 -3.128 -1.122
H21 4.192 -3.073 -1.093
H22 4.155 -1.367 -0.461
H23 2.898 -0.633 -2.505
H24 2.946 -2.336 -3.147
H25 -2.411 0.049 -1.342
H26 -3.842 1.622 -0.057
H27 -0.719 2.075 2.833
H28 0.688 0.515 1.568

Angles: N1–C2–C3 124°, N1–C2–C7 118°, C3–C2–C7 118°, C2–C3–C4 114°, C3–C4–C5 119°, C3–C4–C6 119°, C5–C4–C6 60°, C4–C5–C6 60°, C4–C6–C5 60°, C2–C7–C8 119°, C2–C7–C16 122°, C8–C7–C16 119°, C7–C8–C9 121°, C8–C9–C10 120°, C9–C10–C11 121°, C9–C10–C15 120°, C11–C10–C15 119°, C10–C11–F12 112°, C10–C11–F13 112°, C10–C11–F14 112°, F12–C11–F13 107°, F12–C11–F14 107°, F13–C11–F14 107°, C10–C15–C16 120°, C7–C16–C15 121°

**CO/C(CCC#N)=N\Cc1ccccc1**

atom x y z
C1 -3.700 1.285 0.168
O2 -2.521 0.510 0.363
C3 -1.432 0.738 -0.419
C4 -1.552 1.736 -1.536
C5 -0.246 1.852 -2.315
C6 -0.372 2.843 -3.385
N7 -0.502 3.631 -4.222
N8 -0.348 0.121 -0.215
C9 -0.305 -0.817 0.894
C10 1.089 -1.340 1.132
C11 2.027 -1.411 0.104
C12 3.291 -1.940 0.340
C13 3.636 -2.402 1.606
C14 2.706 -2.331 2.637
C15 1.442 -1.801 2.399
H16 -4.414 0.914 0.894
H17 -3.517 2.342 0.353
H18 -4.107 1.151 -0.833
H19 -1.828 2.712 -1.133
H20 -2.359 1.441 -2.209
H21 0.024 0.892 -2.746
H22 0.566 2.138 -1.651
H23 -0.682 -0.352 1.809
H24 -0.976 -1.656 0.683
H25 1.761 -1.039 -0.874
H26 4.011 -1.989 -0.466
H27 4.619 -2.809 1.788
H28 2.965 -2.680 3.627
H29 0.724 -1.741 3.207

Angles: C1–O2–C3 120°, O2–C3–C4 118°, O2–C3–N8 121°, C4–C3–N8 121°, C3–C4–C5 111°, C4–C5–C6 111°, C5–C6–N7 178°, C3–N8–C9 118°, N8–C9–C10 112°, C9–C10–C11 122°, C9–C10–C15 119°, C11–C10–C15 119°, C10–C11–C12 120°, C11–C12–C13 120°, C12–C13–C14 119°, C13–C14–C15 120°, C10–C15–C14 121°